**Calculated isomers (isolated molecules, 298.15 K, ±0.2 kcal/mol)**

C10H17N5S:

isomer	ΔH relative to the lowest isomer listed (kcal/mol)
CN[C@H]1CCN[C@@H](NCc2cnccn2)S1	0.0
CN[C@H]1CCN[C@H](NCc2cnccn2)S1	0.3

C7H10N2O3:

isomer	ΔH relative to the lowest isomer listed (kcal/mol)
N#C[C@](N)(CC(=O)O)C[C@H]1CO1	0.0
N#C[C@](N)(CC(=O)O)C[C@@H]1CO1	0.7

C8H16N2O2:

isomer	ΔH relative to the lowest isomer listed (kcal/mol)
CC(C)(C)C/C=C\CN[N+](=O)[O-]	1.3
CC(C)(C)C/C=C/CN[N+](=O)[O-]	0.0

C4H10N2OS:

isomer	ΔH relative to the lowest isomer listed (kcal/mol)
ON1CCN(S)CC1	64.1
NCCC(=O)NCS	4.9
CNC(=O)NCSC	2.6
CO/C(CS)=N/CN	31.0
CSC[C@H](N)C(N)=O	0.0
CS/C(CCN)=N/O	51.8